Isomers of C6H6F2OS, computed (gas phase, 298.15 K, ±0.8 kJ/mol)

isomer,enthalpy above the lowest of these (kJ/mol)
C=C/C=C(/C(=O)S)C(F)F,0
C=C/C=C(\C(=O)S)C(F)F,9